Heats of reaction (computed, gas phase, 298.15 K, ±0.8 kcal/mol):

reaction	type	heat of reaction (kcal/mol)
CS(=O)(=O)c1ccncc1CN + ClCl ⇌ CS(=O)(=O)c1ccnc(Cl)c1CN + Cl	chlorination of the aromatic ring	-29.8
CS(=O)(=O)c1ccncc1CN + ClCl ⇌ CS(=O)(=O)c1ccncc1C(N)Cl + Cl	chlorination of a saturated carbon	-31.7
CS(=O)(=O)c1ccncc1CN + C ⇌ CN + Cc1cnccc1S(C)(=O)=O	exchange of groups with methane	5.1
CS(=O)(=O)c1ccncc1CN + O[N+](=O)[O-] ⇌ CS(=O)(=O)c1cc([N+](=O)[O-])ncc1CN + O	nitration of the aromatic ring with nitric acid	-26.8
CS(=O)(=O)c1ccncc1CN + ClCl ⇌ NCc1cnccc1S(=O)(=O)CCl + Cl	chlorination of a saturated carbon	-23.6
CS(=O)(=O)c1ccncc1CN + ClCl ⇌ CS(=O)(=O)c1cc(Cl)ncc1CN + Cl	chlorination of the aromatic ring	-29.3
CS(=O)(=O)c1ccncc1CN + O[N+](=O)[O-] ⇌ CS(=O)(=O)c1ccnc([N+](=O)[O-])c1CN + O	nitration of the aromatic ring with nitric acid	-26.5
CS(=O)(=O)c1ccncc1CO + ClCl ⇌ O=S(=O)(CCl)c1ccncc1CO + Cl	chlorination of a saturated carbon	-22.4
CS(=O)(=O)c1ccncc1CO + ClCl ⇌ CS(=O)(=O)c1c(Cl)cncc1CO + Cl	chlorination of the aromatic ring	-22.7
CS(=O)(=O)c1ccncc1CO + C ⇌ CO + Cc1cnccc1S(C)(=O)=O	exchange of groups with methane	6.2
CS(=O)(=O)c1ccncc1CO + O[N+](=O)[O-] ⇌ CS(=O)(=O)c1cc([N+](=O)[O-])ncc1CO + O	nitration of the aromatic ring with nitric acid	-26.4
CS(=O)(=O)c1ccncc1CO ⇌ CS(=O)(=O)c1ccncc1C=O + [H][H]	loss of hydrogen from the alcohol	20.8
CS(=O)(=O)c1ccncc1CO + O[N+](=O)[O-] ⇌ CS(=O)(=O)c1c(CO)cncc1[N+](=O)[O-] + O	nitration of the aromatic ring with nitric acid	-19.9
CS(=O)(=O)c1ccncc1CO + ClCl ⇌ CS(=O)(=O)c1ccncc1C(O)Cl + Cl	chlorination of a saturated carbon	-31.8
CS(=O)(=O)c1ccncc1CO + ClCl ⇌ CS(=O)(=O)c1ccnc(Cl)c1CO + Cl	chlorination of the aromatic ring	-28.2
CS(=O)(=O)c1ccncc1Cl + ClCl ⇌ CS(=O)(=O)c1ccnc(Cl)c1Cl + Cl	chlorination of the aromatic ring	-27.8
CS(=O)(=O)c1ccncc1Cl + O[N+](=O)[O-] ⇌ CS(=O)(=O)c1ccnc([N+](=O)[O-])c1Cl + O	nitration of the aromatic ring with nitric acid	-21.7
CS(=O)(=O)c1ccncc1Cl + O[N+](=O)[O-] ⇌ CS(=O)(=O)c1cc([N+](=O)[O-])ncc1Cl + O	nitration of the aromatic ring with nitric acid	-25.5
CS(=O)(=O)c1ccncc1Cl + ClCl ⇌ O=S(=O)(CCl)c1ccncc1Cl + Cl	chlorination of a saturated carbon	-22.7
CS(=O)(=O)c1ccncc1Cl + ClCl ⇌ CS(=O)(=O)c1c(Cl)cncc1Cl + Cl	chlorination of the aromatic ring	-19.3